Proton affinities of OCC1CCCCCC1, computed (gas phase, 298.15 K, ±0.5 kcal/mol):

ion formed	atom	proton affinity (kcal/mol)
[OH2+]CC1CCCCCC1	O	191.7